**Bond dissociation enthalpies of OB(O)OCc1ccc(C(F)(F)F)cc1, computed (gas phase, 298.15 K, from a machine-learned potential, ±3 kJ/mol)**

{"bond": "B-O", "radicals_formed": "[OH] + O[B]OCc1ccc(C(F)(F)F)cc1", "bond_dissociation_enthalpy_kj_per_mol": 622.0}
{"bond": "B-O", "radicals_formed": "O[B]O + [O]Cc1ccc(C(F)(F)F)cc1", "bond_dissociation_enthalpy_kj_per_mol": 568.5}
{"bond": "C-O", "radicals_formed": "[O]B(O)O + [CH2]c1ccc(C(F)(F)F)cc1", "bond_dissociation_enthalpy_kj_per_mol": 350.0}
{"bond": "C-C", "radicals_formed": "[CH2]OB(O)O + FC(F)(F)c1cc[c]cc1", "bond_dissociation_enthalpy_kj_per_mol": 421.4}
{"bond": "C-C", "radicals_formed": "OB(O)OCc1cc[c]cc1 + F[C](F)F", "bond_dissociation_enthalpy_kj_per_mol": 462.8}
{"bond": "C-F", "radicals_formed": "OB(O)OCc1ccc([C](F)F)cc1 + [F]", "bond_dissociation_enthalpy_kj_per_mol": 498.3}
{"bond": "O-H", "radicals_formed": "[O]B(O)OCc1ccc(C(F)(F)F)cc1 + [H]", "bond_dissociation_enthalpy_kj_per_mol": 502.6}
{"bond": "C-H", "radicals_formed": "OB(O)O[CH]c1ccc(C(F)(F)F)cc1 + [H]", "bond_dissociation_enthalpy_kj_per_mol": 348.8}
{"bond": "C-H", "radicals_formed": "OB(O)OCc1[c]cc(C(F)(F)F)cc1 + [H]", "bond_dissociation_enthalpy_kj_per_mol": 474.6}
{"bond": "C-H", "radicals_formed": "OB(O)OCc1c[c]c(C(F)(F)F)cc1 + [H]", "bond_dissociation_enthalpy_kj_per_mol": 477.1}